Conformers (calculated, gas phase, atoms numbered as in the SMILES, hydrogens last, machine-learned potential, ±0.1 kcal/mol):

**O=C(N[C@H]1CCC[C@@H](C[C@H]2CCCCCCO2)S1)[C@H]1CCCS1**

conformer,shape,ΔE (kcal/mol)
1,O1-C2-N3-C4 -7°; C2-N3-C4-C5 137°; C7-C8-C9-C10 180°; C8-C9-C10-C11 54°; O1-C2-C19-C20 60°; N3 on C4 equatorial; C9 on C8 equatorial,0.00
2,O1-C2-N3-C4 -10°; C2-N3-C4-C5 146°; C7-C8-C9-C10 -177°; C8-C9-C10-C11 59°; O1-C2-C19-C20 51°,3.11
3,O1-C2-N3-C4 -4°; C2-N3-C4-C5 107°; C7-C8-C9-C10 -56°; C8-C9-C10-C11 -175°; O1-C2-C19-C20 66°,5.18
4,O1-C2-N3-C4 -3°; C2-N3-C4-C5 89°; C7-C8-C9-C10 -57°; C8-C9-C10-C11 -175°; O1-C2-C19-C20 81°,7.16
5,O1-C2-N3-C4 -1°; C2-N3-C4-C5 71°; C7-C8-C9-C10 38°; C8-C9-C10-C11 67°; O1-C2-C19-C20 79°,8.02

**C#C[C@H]1C[C@H](CC)CO1**

conformer,shape,ΔE (kcal/mol)
1,C4-C5-C6-C7 63°,0.00
2,C4-C5-C6-C7 176°,0.11
3,C4-C5-C6-C7 179°,0.12
4,C4-C5-C6-C7 69°,1.03
5,C4-C5-C6-C7 -63°,1.08

**C#C[C@H]1C[C@@H](CC)CO1**

conformer,shape,ΔE (kcal/mol)
1,C4-C5-C6-C7 -65°,0.00
2,C4-C5-C6-C7 179°,0.04
3,C4-C5-C6-C7 -175°,0.54
4,C4-C5-C6-C7 -66°,0.54
5,C4-C5-C6-C7 62°,0.99

**C=C/C=C(/C(=O)C(=O)O)C(F)F**

conformer,shape,ΔE (kcal/mol)
1,C1-C2-C3-C4 180°; C3-C4-C5-O6 180°; C4-C5-C7-O8 0°; C5-C7-O9-H17 0°; C3-C4-C10-F11 -59°; hydrogen bond O9-H···O6 1.91 Å,0.00
2,C1-C2-C3-C4 178°; C3-C4-C5-O6 -29°; C4-C5-C7-O8 -8°; C5-C7-O9-H17 2°; C3-C4-C10-F11 20°; hydrogen bond O9-H···O6 2.01 Å,2.27
3,C1-C2-C3-C4 179°; C3-C4-C5-O6 -178°; C4-C5-C7-O8 49°; C5-C7-O9-H17 -177°; C3-C4-C10-F11 -59°,2.87
4,C1-C2-C3-C4 -180°; C3-C4-C5-O6 17°; C4-C5-C7-O8 37°; C5-C7-O9-H17 -177°; C3-C4-C10-F11 -21°,4.24

**C=C/C=C(\C(=O)C(=O)O)C(F)F**

conformer,shape,ΔE (kcal/mol)
1,C1-C2-C3-C4 178°; C3-C4-C5-O6 31°; C4-C5-C7-O8 8°; C5-C7-O9-H17 -1°; C3-C4-C10-F11 -131°; hydrogen bond O9-H···O6 1.99 Å,0.00
2,C1-C2-C3-C4 -180°; C3-C4-C5-O6 -21°; C4-C5-C7-O8 -35°; C5-C7-O9-H17 178°; C3-C4-C10-F11 17°,2.20
3,C1-C2-C3-C4 -177°; C3-C4-C5-O6 141°; C4-C5-C7-O8 -4°; C5-C7-O9-H17 2°; C3-C4-C10-F11 3°; hydrogen bond O9-H···O6 1.97 Å,2.34

**O=C(O)[C@H]1C(=O)NC(=O)[C@H]1Br**

conformer,shape,ΔE (kcal/mol)
1,O1-C2-O3-H12 179°; O1-C2-C4-C5 -164°; hydrogen bond O3-H···O6 1.82 Å,0.00
2,O1-C2-O3-H12 -2°; O1-C2-C4-C5 -22°,1.44
3,O1-C2-O3-H12 1°; O1-C2-C4-C5 153°,1.61
4,O1-C2-O3-H12 -179°; O1-C2-C4-C5 -47°,6.50